Computed electron affinities of radicals (gas phase, 298.15 K, from a machine-learned potential, ±1.9 kJ/mol)

radical: anion; electron affinity (kJ/mol)
FCC1([S])CCC1: FCC1([S-])CCC1; 236.1
FC[N]c1ncn[nH]1: FC[N-]c1ncn[nH]1; 242.8
FCNC1=NC=N[N]1: FCNc1ncn[n-]1; 281.3
Fc1ccccc1C[S]: Fc1ccccc1C[S-]; 218.9